Calculated enthalpies of homolysis (gas phase, 298.15 K, machine-learned potential, ±2 kJ/mol):

CC(=O)OC1=CC(=O)OC1=O

bond  radicals formed                  enthalpy of homolysis (kJ/mol)
C-H   CC(=O)OC1=[C]C(=O)OC1=O + [H]    501.8
C-O   CC([O])=O + O=C1[C]=CC(=O)O1     444.2
C-H   [CH2]C(=O)OC1=CC(=O)OC1=O + [H]  411.3
C-C   [CH3] + O=[C]OC1=CC(=O)OC1=O     410.8
C-O   C[C]=O + [O]C1=CC(=O)OC1=O       339.2

CC(C)C1=CC(=O)OC1=O

bond  radicals formed                enthalpy of homolysis (kJ/mol)
C-H   CC(C)C1=[C]C(=O)OC1=O + [H]    496.4
C-C   C[CH]C + O=C1[C]=CC(=O)O1      466.1
C-H   [CH2]C(C)C1=CC(=O)OC1=O + [H]  428.6
C-H   C[C](C)C1=CC(=O)OC1=O + [H]    341.5
C-C   [CH3] + C[CH]C1=CC(=O)OC1=O    306.2

CCC1=CC(=O)OC1=O

bond  radicals formed              enthalpy of homolysis (kJ/mol)
C-H   CCC1=[C]C(=O)OC1=O + [H]     497.1
C-C   [CH2]C + O=C1[C]=CC(=O)O1    470.9
C-H   [CH2]CC1=CC(=O)OC1=O + [H]   428.1
C-H   C[CH]C1=CC(=O)OC1=O + [H]    350.5
C-C   [CH3] + [CH2]C1=CC(=O)OC1=O  319.4

COC1=CC(=O)OC1=O

bond  radicals formed             enthalpy of homolysis (kJ/mol)
C-H   COC1=[C]C(=O)OC1=O + [H]    502.8
C-O   C[O] + O=C1[C]=CC(=O)O1     463.8
C-H   [CH2]OC1=CC(=O)OC1=O + [H]  419.3
C-O   [CH3] + [O]C1=CC(=O)OC1=O   304.6

CP(C)C1=CC(=O)OC1=O

bond  radicals formed                enthalpy of homolysis (kJ/mol)
C-H   CP(C)C1=[C]C(=O)OC1=O + [H]    489.8
C-H   [CH2]P(C)C1=CC(=O)OC1=O + [H]  414.8
C-P   C[P]C + O=C1[C]=CC(=O)O1       394.6
C-P   [CH3] + C[P]C1=CC(=O)OC1=O     295.8

CS(=O)C1=CC(=O)OC1=O

bond  radicals formed                 enthalpy of homolysis (kJ/mol)
C-H   CS(=O)C1=[C]C(=O)OC1=O + [H]    508.7
C-H   [CH2]S(=O)C1=CC(=O)OC1=O + [H]  430.2
C-S   C[S]=O + O=C1[C]=CC(=O)O1       290.9
C-S   [CH3] + O=[S]C1=CC(=O)OC1=O     221.6

N#CC1=CC(=O)OC1=O

bond  radicals formed            enthalpy of homolysis (kJ/mol)
C-C   [C]#N + O=C1[C]=CC(=O)O1   555.3
C-H   N#CC1=[C]C(=O)OC1=O + [H]  504.4

N#CCC1=CC(=O)OC1=O

bond  radicals formed              enthalpy of homolysis (kJ/mol)
C-H   N#CCC1=[C]C(=O)OC1=O + [H]   504.1
C-C   [C]#N + [CH2]C1=CC(=O)OC1=O  430.1
C-C   [CH2]C#N + O=C1[C]=CC(=O)O1  426.7
C-H   N#C[CH]C1=CC(=O)OC1=O + [H]  348.3